Isomers (calculated, gas phase, 298.15 K)

C3H8FP (±0.011 eV):

isomer	relative enthalpy (eV)
CP(C)CF	0.740
CCC[P@H]F	0.000

C5H9NO3 (±0.018 eV):

isomer	relative enthalpy (eV)
C=CC[C@H](O)C[N+](=O)[O-]	3.796
C=C(C)C[C@H](O)[N+](=O)[O-]	3.565
N[C@H](CC(=O)O)[C@@H]1CO1	1.177
COC(=O)[C@H](N)CC=O	0.704
COC(=O)C[C@H](N)C=O	0.686
CC(=O)OC[C@H](N)C=O	0.613
CC(=O)OCC(=O)CN	0.501
CC(=O)NC[C@H](O)C=O	0.362
CC(=O)NCC(=O)CO	0.300
N[C@H](CC=O)CC(=O)O	0.165
NC(=O)CC(=O)CCO	0.081
NCC(=O)CCC(=O)O	0.000

C3H3FN2O2 (±0.008 eV):

isomer	relative enthalpy (eV)
O=[N+]([O-])/N=C\C=C\F	0.064
O=[N+]([O-])/N=C\C=C/F	0.064
O=[N+]([O-])/N=C/C=C\F	0.017
O=[N+]([O-])/N=C/C=C/F	0.000